**Deprotonation enthalpies, calculated (gas phase, 298.15 K, from a machine-learned potential, ±0.5 kcal/mol)**

C#Cc1cccnc1C(C)=O:

ion formed: atom; deprotonation enthalpy (kcal/mol)
C#Cc1cccnc1C([CH2-])=O: C; 362.1
[C-]#Cc1cccnc1C(C)=O: C; 367.4

C#Cc1cccnc1C(F)(F)F:

[C-]#Cc1cccnc1C(F)(F)F: C; 361.6

C#Cc1cccnc1CN:

[C-]#Cc1cccnc1CN: C; 364.1
C#Cc1cccnc1C[NH-]: N; 389.1

C#Cc1cccnc1F:

[C-]#Cc1cccnc1F: C; 364.6

C#Cc1cccnc1N(C)C:

[C-]#Cc1cccnc1N(C)C: C; 367.1

C#Cc1cccnc1O:

C#Cc1cccnc1[O-]: O; 341.7
[C-]#Cc1cccnc1O: C; 359.0